# Enthalpies of isomers (computed, isolated molecules, 298.15 K)

## C14H17Cl (±0.03 eV)

isomer: relative enthalpy (eV)
CC(C)/C=C(/c1ccc(Cl)cc1)C1CC1: 1.035
CC(C)C1=CCC[C@@H]1c1ccc(Cl)cc1: 0.000

## C20H18ClNO2 (±0.04 eV)

O=C(C[C@@H](Cl)OCc1ccc2ccccc2c1)Nc1ccccc1: 0.000
C=C(C)c1cc(COc2ccc3cc[nH]c3c2)c(C(C)=O)cc1Cl: 1.284

## C5H7ClS (±0.007 eV)

C=C(S)/C=C\CCl: 0.105
C=C(S)/C=C/CCl: 0.000